Electron affinities of radicals (computed, gas phase, 298.15 K, machine-learned potential, ±0.6 kcal/mol)

radical: anion | electron affinity (kcal/mol)
NC(=O)c1cccc2ccc([O])cc12: NC(=O)c1cccc2ccc([O-])cc12 | 63.2
[NH]C(=O)c1cccc2ccc(O)cc12: [NH-]C(=O)c1cccc2ccc(O)cc12 | 72.4